Computed conformers (isolated molecules, atoms numbered as in the SMILES, hydrogens last, ±0.4 kJ/mol)

**CC(C)(C)CC[C@@H](O)Cl**

conformer: shape | energy above the lowest (kJ/mol)
- 1: C1-C2-C5-C6 62°; C2-C5-C6-C7 -178°; C5-C6-C7-O8 175°; C6-C7-O8-H24 180° | 0.00
- 2: C1-C2-C5-C6 180°; C2-C5-C6-C7 180°; C5-C6-C7-O8 64°; C6-C7-O8-H24 -178° | 0.12
- 3: C1-C2-C5-C6 -64°; C2-C5-C6-C7 176°; C5-C6-C7-O8 -59°; C6-C7-O8-H24 -178° | 1.45
- 4: C1-C2-C5-C6 56°; C2-C5-C6-C7 -93°; C5-C6-C7-O8 174°; C6-C7-O8-H24 179° | 6.94
- 5: C1-C2-C5-C6 -56°; C2-C5-C6-C7 97°; C5-C6-C7-O8 66°; C6-C7-O8-H24 -177° | 7.22

**CC(C)(C)CCCCl**

- 1: C1-C2-C5-C6 -61°; C2-C5-C6-C7 -178°; C5-C6-C7-Cl8 -66° | 0.00
- 2: C1-C2-C5-C6 -61°; C2-C5-C6-C7 -180°; C5-C6-C7-Cl8 180° | 0.06
- 3: C1-C2-C5-C6 -67°; C2-C5-C6-C7 -97°; C5-C6-C7-Cl8 178° | 7.25
- 4: C1-C2-C5-C6 -176°; C2-C5-C6-C7 94°; C5-C6-C7-Cl8 66° | 7.74
- 5: C1-C2-C5-C6 -44°; C2-C5-C6-C7 -65°; C5-C6-C7-Cl8 -57° | 9.35

**CC(C)[C@@H](Cl)CCC(N)=O**

- 1: C1-C2-C4-Cl5 -69°; C2-C4-C6-C7 170°; C4-C6-C7-C8 -67°; C6-C7-C8-N9 160°; C7-C8-N9-H23 179° | 0.00
- 2: C1-C2-C4-Cl5 -64°; C2-C4-C6-C7 171°; C4-C6-C7-C8 -175°; C6-C7-C8-N9 -172°; C7-C8-N9-H23 7° | 3.78
- 3: C1-C2-C4-Cl5 -71°; C2-C4-C6-C7 171°; C4-C6-C7-C8 -176°; C6-C7-C8-N9 -161°; C7-C8-N9-H23 4° | 5.20
- 4: C1-C2-C4-Cl5 -176°; C2-C4-C6-C7 -57°; C4-C6-C7-C8 177°; C6-C7-C8-N9 138°; C7-C8-N9-H23 179° | 5.67
- 5: C1-C2-C4-Cl5 -178°; C2-C4-C6-C7 178°; C4-C6-C7-C8 -171°; C6-C7-C8-N9 -153°; C7-C8-N9-H23 4° | 5.74

**CC(C)[C@@H](Cl)CCCC(=O)O**

- 1: C1-C2-C4-Cl5 -63°; C2-C4-C6-C7 170°; C4-C6-C7-C8 -175°; C6-C7-C8-C9 70°; C7-C8-C9-O10 8° | 0.00
- 2: C1-C2-C4-Cl5 -69°; C2-C4-C6-C7 171°; C4-C6-C7-C8 -176°; C6-C7-C8-C9 70°; C7-C8-C9-O10 8° | 1.59
- 3: C1-C2-C4-Cl5 -68°; C2-C4-C6-C7 59°; C4-C6-C7-C8 178°; C6-C7-C8-C9 71°; C7-C8-C9-O10 13° | 1.75
- 4: C1-C2-C4-Cl5 167°; C2-C4-C6-C7 177°; C4-C6-C7-C8 -54°; C6-C7-C8-C9 -53°; C7-C8-C9-O10 101° | 2.47
- 5: C1-C2-C4-Cl5 62°; C2-C4-C6-C7 -177°; C4-C6-C7-C8 -53°; C6-C7-C8-C9 -54°; C7-C8-C9-O10 97° | 2.56

**CC(C)[C@@H](Cl)CCF**

- 1: C1-C2-C4-Cl5 -64°; C2-C4-C6-C7 168°; C4-C6-C7-F8 -62° | 0.00
- 2: C1-C2-C4-Cl5 166°; C2-C4-C6-C7 169°; C4-C6-C7-F8 -62° | 2.01
- 3: C1-C2-C4-Cl5 60°; C2-C4-C6-C7 175°; C4-C6-C7-F8 -62° | 3.41
- 4: C1-C2-C4-Cl5 -65°; C2-C4-C6-C7 56°; C4-C6-C7-F8 56° | 4.72
- 5: C1-C2-C4-Cl5 167°; C2-C4-C6-C7 172°; C4-C6-C7-F8 -174° | 6.22

**CC(C)[C@@H](Cl)CCc1ccc(F)cc1**

- 1: C1-C2-C4-Cl5 -65°; C2-C4-C6-C7 171°; C4-C6-C7-C8 -59°; C6-C7-C8-C9 104° | 0.00
- 2: C1-C2-C4-Cl5 165°; C2-C4-C6-C7 171°; C4-C6-C7-C8 -59°; C6-C7-C8-C9 104° | 1.51
- 3: C1-C2-C4-Cl5 61°; C2-C4-C6-C7 178°; C4-C6-C7-C8 -59°; C6-C7-C8-C9 -75° | 2.30
- 4: C1-C2-C4-Cl5 -63°; C2-C4-C6-C7 170°; C4-C6-C7-C8 -177°; C6-C7-C8-C9 91° | 3.84
- 5: C1-C2-C4-Cl5 60°; C2-C4-C6-C7 59°; C4-C6-C7-C8 58°; C6-C7-C8-C9 64° | 4.84